## Proton affinities, computed (gas phase, 298.15 K, ±0.02 eV)

### C=CC(SC=CC(=O)OC)C(C)=O

ion formed: atom | proton affinity (eV)
C=CC(SC=CC(=[OH+])OC)C(C)=O: O | 9.277
C=CC(SC=CC(=O)OC)C(C)=[OH+]: O | 8.974
C=CC([SH+]C=CC(=O)OC)C(C)=O: S | 8.835

### C=CC(SC=CC(=O)OC)S(C)(=O)=O

C=CC(SC=CC(=[OH+])OC)S(C)(=O)=O: O | 9.212
C=CC(SC=CC(=O)OC)S(C)(=O)=[OH+]: O | 8.689
C=CC(SC=CC(=O)[OH+]C)S(C)(=O)=O: O | 8.615